## Computed geometry (isolated molecules, Å, at the energy minimum)

### O=C(N[C@@H]1C[C@@H]2C[C@@H]21)c1nncs1, C8H9N3OS

Rotational constants (GHz): 1.976, 0.351, 0.311

22
O=C(N[C@@H]1C[C@@H]2C[C@@H]21)c1nncs1 C8H9N3OS
C -3.010 -0.315 3.745
C 1.566 -0.831 -1.592
H 0.128 1.735 -1.713
H -0.549 -0.612 -2.353
N -3.182 -0.949 2.619
H -3.729 -0.362 4.546
O 0.808 1.220 2.088
S -1.564 0.595 3.860
H -0.594 -0.695 0.021
H 1.855 2.091 -1.486
N -2.139 -0.736 1.765
N 0.154 -0.102 0.345
C 1.271 0.196 -0.516
H 0.580 -1.608 -3.377
H 2.128 0.406 0.117
C 1.122 1.299 -1.612
H 2.262 -1.650 -1.499
C 1.486 0.258 -2.665
C 0.019 0.453 1.562
H 2.142 0.405 -3.507
C -1.228 0.042 2.274
C 0.475 -0.840 -2.625

### O=C(N[C@@H]1C[C@H]2CCC[C@@H]21)[C@@H]1CCC[C@H]2OCN(C(F)(F)F)[C@H]21, C16H23F3N2O2

Rotational constants (GHz): 0.403, 0.186, 0.148

46
O=C(N[C@@H]1C[C@H]2CCC[C@@H]21)[C@@H]1CCC[C@H]2OCN(C(F)(F)F)[C@H]21 C16H23F3N2O2
F -2.678 1.805 -0.950
H -1.977 2.357 2.497
H 1.302 -0.941 -4.774
H -2.956 -0.004 -2.644
C -2.188 -0.608 -2.154
H 0.690 0.859 -2.426
C 1.850 0.405 3.010
H 2.545 -2.430 -1.567
C -1.504 1.633 -1.561
H -1.895 0.642 2.095
C 0.118 -0.050 -2.239
H 0.122 1.311 5.441
H 1.728 1.870 1.278
C 0.571 -1.580 -4.271
O -1.514 -1.428 -3.071
C 0.940 -1.026 -1.381
H 2.691 -1.048 -2.623
H -0.010 -0.635 3.106
H -2.474 0.245 4.337
H -2.641 -1.245 -1.400
C 1.177 1.063 1.756
C 1.975 -1.766 -2.217
C 0.412 0.260 3.576
H 0.020 -2.111 -5.048
C 0.023 1.440 2.718
C -0.352 0.521 4.857
N -1.155 0.278 -1.554
C -1.491 1.416 2.750
F -0.587 2.363 -0.929
H -2.088 1.881 4.821
C 1.299 -2.538 -3.340
H 2.446 1.141 3.548
H 0.366 2.341 3.237
N 0.759 0.097 0.764
H -0.745 0.122 -4.199
C 1.599 -0.262 -0.239
F -1.635 2.178 -2.793
O 2.785 0.023 -0.241
H -0.225 0.027 0.559
C -1.718 1.025 4.260
H 2.037 -3.107 -3.906
H -0.492 -0.344 5.504
C -0.392 -0.677 -3.536
H 0.239 -1.752 -0.961
H 0.590 -3.256 -2.923
H 2.431 -0.495 2.831

### O=C(N[C@@H]1C[C@@H]2CCC[C@@H]21)[C@H]1SCCC[C@@H]2OCS[C@@H]21, C15H23NO2S2

Rotational constants (GHz): 0.674, 0.157, 0.150

43
O=C(N[C@@H]1C[C@@H]2CCC[C@@H]21)[C@H]1SCCC[C@@H]2OCS[C@@H]21 C15H23NO2S2
H 0.587 4.930 2.557
C 0.965 2.809 0.799
H 0.098 -4.455 -1.367
C -1.155 -2.789 -1.026
H 1.927 3.324 0.781
C -1.209 -1.282 -0.756
H 1.593 0.541 -2.366
C 1.193 -0.283 -1.774
H 1.825 1.683 2.465
H 1.499 -2.606 -0.290
C 0.096 -3.405 -1.686
C 1.461 -2.812 -1.360
H 0.062 0.089 2.791
O -0.090 -1.761 1.330
C -0.611 -0.923 0.611
H -2.265 -1.008 -0.704
H 0.923 2.174 -0.088
H 0.381 3.039 4.072
H 1.699 -1.775 -3.229
H -1.308 -5.012 -3.320
H 0.019 4.696 0.192
C -1.331 -3.922 -3.390
C -0.224 4.235 2.328
C -0.001 2.917 3.062
C 0.855 2.022 2.106
S -2.509 -3.274 -2.144
H -1.629 -3.607 -4.385
H 2.195 -3.595 -1.561
H -1.082 0.998 0.229
O -0.086 -3.370 -3.094
C -0.162 3.846 0.848
C 1.868 -1.585 -2.171
C -0.251 0.932 2.181
H -1.163 4.713 2.607
C -1.170 1.907 2.946
H -1.110 3.399 0.538
H 1.383 -0.049 -0.724
H 2.944 -1.442 -2.035
S -0.589 -0.202 -2.071
N -0.757 0.377 0.954
H -1.990 2.283 2.334
H -1.580 1.527 3.878
H -1.302 -3.285 -0.068

### O=C(N[C@@H]1C[C@H]2CCC[C@@H]2CCN1)[C@@H]1CCSCN1, C14H25N3OS

Rotational constants (GHz): 0.972, 0.126, 0.116

44
O=C(N[C@@H]1C[C@H]2CCC[C@@H]2CCN1)[C@@H]1CCSCN1 C14H25N3OS
H 1.326 -0.588 0.112
H 1.037 -4.172 3.235
H -1.796 -3.356 3.906
C -1.655 2.502 -4.099
H -1.228 -4.928 3.360
H 0.962 3.308 -5.189
N 0.266 0.639 1.442
C -1.396 -3.392 1.797
C -0.655 -1.411 0.367
H 1.061 4.937 -4.525
H 2.071 3.242 -2.965
H -1.458 2.701 -2.106
H -0.880 -4.039 1.081
H -1.311 1.812 -4.869
H 1.471 1.158 3.047
C -1.109 -3.855 3.221
O 1.965 1.564 -1.102
H 0.696 4.059 -2.232
C 0.325 2.021 -2.802
N -0.044 0.533 -0.921
C 0.836 1.364 -1.521
H 0.474 1.574 1.116
C -0.771 -1.999 1.765
C 1.306 0.285 2.414
H -0.322 -2.180 -0.336
S -1.174 4.195 -4.557
H 2.254 0.073 1.900
H -1.651 -1.091 0.046
H 0.625 1.350 -3.616
H -2.456 -3.391 1.542
N -1.139 2.056 -2.822
C 0.613 3.956 -4.382
H -1.403 -1.333 2.359
H -0.958 0.456 -1.337
C 0.940 -0.899 3.295
H 0.492 -3.108 4.516
H -2.742 2.491 -4.084
H 1.795 -1.111 3.942
C 0.300 -0.225 0.258
H 0.105 -0.623 3.944
C 0.330 -3.378 3.472
C 0.991 3.372 -3.028
C 0.555 -2.163 2.534
H 1.353 -2.404 1.823